**Proton affinities, computed (isolated molecules, 298.15 K, ±0.02 eV)**

**C=CCNC(=O)NCN**

ion formed	atom	proton affinity (eV)
C=CCNC(=[OH+])NCN	O	9.925
C=CCNC(=O)NC[NH3+]	N	9.869

**Nc1ncccc1C=O**

ion formed	atom	proton affinity (eV)
Nc1[nH+]cccc1C=O	N	9.591
[NH3+]c1ncccc1C=O	N	8.984
Nc1ncccc1C=[OH+]	O	8.861

**O=C(O)c1ncncn1**

ion formed	atom	proton affinity (eV)
O=C(O)c1ncnc[nH+]1	N	8.769
O=C(O)c1nc[nH+]cn1	N	8.500
OC(=[OH+])c1ncncn1	O	8.406
O=C([OH2+])c1ncncn1	O	7.436